Calculated conformers (isolated molecules, atoms numbered as in the SMILES, hydrogens last, from a machine-learned potential, ±0.1 kcal/mol)

**CO/C(CCl)=N/CN(C)C**

| conformer | shape | relative energy (kcal/mol) |
| --- | --- | --- |
| 1 | C1-O2-C3-C4 177°; O2-C3-C4-Cl5 -92°; C3-N6-C7-N8 76°; N6-C7-N8-C9 63° | 0.00 |
| 2 | C1-O2-C3-C4 -177°; O2-C3-C4-Cl5 95°; C3-N6-C7-N8 176°; N6-C7-N8-C9 -63° | 0.08 |
| 3 | C1-O2-C3-C4 179°; O2-C3-C4-Cl5 -109°; C3-N6-C7-N8 152°; N6-C7-N8-C9 -64° | 0.10 |

**CO/C(CCl)=N\CN(C)C**

| conformer | shape | relative energy (kcal/mol) |
| --- | --- | --- |
| 1 | C1-O2-C3-C4 16°; O2-C3-C4-Cl5 70°; C3-N6-C7-N8 179°; N6-C7-N8-C9 63° | 0.00 |
| 2 | C1-O2-C3-C4 17°; O2-C3-C4-Cl5 69°; C3-N6-C7-N8 171°; N6-C7-N8-C9 62° | 0.05 |
| 3 | C1-O2-C3-C4 -16°; O2-C3-C4-Cl5 -70°; C3-N6-C7-N8 -168°; N6-C7-N8-C9 -64° | 1.15 |
| 4 | C1-O2-C3-C4 -15°; O2-C3-C4-Cl5 -70°; C3-N6-C7-N8 177°; N6-C7-N8-C9 63° | 1.41 |

**C#C[C@H]1COCC[C@]2(CCCC3CCCCC3)C[C@H]12**

| conformer | shape | relative energy (kcal/mol) |
| --- | --- | --- |
| 1 | C7-C8-C9-C10 -71°; C8-C9-C10-C11 -174°; C9-C10-C11-C12 -60°; C10-C11-C12-C13 -58°; C11 on C12 equatorial | 0.00 |
| 2 | C7-C8-C9-C10 -60°; C8-C9-C10-C11 -59°; C9-C10-C11-C12 -179°; C10-C11-C12-C13 -173°; C11 on C12 equatorial | 0.45 |
| 3 | C7-C8-C9-C10 -59°; C8-C9-C10-C11 -61°; C9-C10-C11-C12 85°; C10-C11-C12-C13 -169°; C11 on C12 equatorial | 1.25 |
| 4 | C7-C8-C9-C10 159°; C8-C9-C10-C11 -84°; C9-C10-C11-C12 168°; C10-C11-C12-C13 -174°; C11 on C12 equatorial | 1.54 |
| 5 | C7-C8-C9-C10 -70°; C8-C9-C10-C11 -176°; C9-C10-C11-C12 95°; C10-C11-C12-C13 69°; C11 on C12 equatorial | 2.43 |

**C#C[C@H]1COCC[C@]2(CCCC3CCCCC3)C[C@@H]12**

| conformer | shape | relative energy (kcal/mol) |
| --- | --- | --- |
| 1 | C7-C8-C9-C10 -81°; C8-C9-C10-C11 178°; C9-C10-C11-C12 56°; C10-C11-C12-C13 57°; C11 on C12 equatorial | 0.00 |
| 2 | C7-C8-C9-C10 -78°; C8-C9-C10-C11 -175°; C9-C10-C11-C12 -58°; C10-C11-C12-C13 -179°; C11 on C12 equatorial | 0.48 |
| 3 | C7-C8-C9-C10 -78°; C8-C9-C10-C11 -179°; C9-C10-C11-C12 179°; C10-C11-C12-C13 68°; C11 on C12 equatorial | 0.62 |

**C#C[C@H]1COCC[C@@]2(CCCC3CCCCC3)C[C@H]12**

| conformer | shape | relative energy (kcal/mol) |
| --- | --- | --- |
| 1 | C7-C8-C9-C10 77°; C8-C9-C10-C11 180°; C9-C10-C11-C12 179°; C10-C11-C12-C13 61°; C11 on C12 equatorial | 0.00 |
| 2 | C7-C8-C9-C10 78°; C8-C9-C10-C11 179°; C9-C10-C11-C12 -175°; C10-C11-C12-C13 -64°; C11 on C12 axial | 1.62 |
| 3 | C7-C8-C9-C10 78°; C8-C9-C10-C11 -174°; C9-C10-C11-C12 -58°; C10-C11-C12-C13 -55°; C11 on C12 axial | 1.74 |
| 4 | C7-C8-C9-C10 65°; C8-C9-C10-C11 59°; C9-C10-C11-C12 174°; C10-C11-C12-C13 62°; C11 on C12 axial | 1.98 |
| 5 | C7-C8-C9-C10 168°; C8-C9-C10-C11 176°; C9-C10-C11-C12 -176°; C10-C11-C12-C13 67°; C11 on C12 equatorial | 2.61 |

**C#C[C@H]1COCC[C@@]2(CCCC3CCCCC3)C[C@@H]12**

| conformer | shape | relative energy (kcal/mol) |
| --- | --- | --- |
| 1 | C7-C8-C9-C10 -68°; C8-C9-C10-C11 -177°; C9-C10-C11-C12 171°; C10-C11-C12-C13 61°; C11 on C12 axial | 0.00 |
| 2 | C7-C8-C9-C10 -68°; C8-C9-C10-C11 -179°; C9-C10-C11-C12 62°; C10-C11-C12-C13 136°; C11 on C12 axial | 1.88 |
| 3 | C7-C8-C9-C10 167°; C8-C9-C10-C11 176°; C9-C10-C11-C12 -59°; C10-C11-C12-C13 -174°; C11 on C12 axial | 2.01 |
| 4 | C7-C8-C9-C10 66°; C8-C9-C10-C11 172°; C9-C10-C11-C12 63°; C10-C11-C12-C13 137°; C11 on C12 axial | 2.13 |
| 5 | C7-C8-C9-C10 -63°; C8-C9-C10-C11 -178°; C9-C10-C11-C12 177°; C10-C11-C12-C13 66°; C11 on C12 axial | 3.25 |